Computed bonds broken and formed (isolated molecules, 298.15 K, bond dissociation enthalpies in kcal/mol, from a machine-learned potential, ±0.6 kcal/mol):

COCN(C)C=Cc1ccc(C#N)cc1 + CCl (chloromethane) → CC=CN(C)COC + N#Cc1ccc(Cl)cc1
Broken: C-C in COCN(C)C=Cc1ccc(C#N)cc1 120.2, C-Cl in CCl (chloromethane) 83.6
Formed: C-C in CC=CN(C)COC 101.7, C-Cl in N#Cc1ccc(Cl)cc1 96.6
ΔH = 203.8 - 198.3 = 5.5 kcal/mol

COc1ccc(CN(C)C=CC#N)cc1 + F (hydrogen fluoride) → N#CC=CF + CNCc1ccc(OC)cc1
Broken: C-N in COc1ccc(CN(C)C=CC#N)cc1 104.2, F-H in F (hydrogen fluoride) 136.3
Formed: C-F in N#CC=CF 125.1, N-H in CNCc1ccc(OC)cc1 94.8
ΔH = 240.5 - 219.9 = 20.6 kcal/mol